**Effects of one substituent, calculated (gas phase, 298.15 K, from a machine-learned potential, ±0.5 kcal/mol)**

Bond dissociation enthalpy

substituent: molecule, product, bond dissociation enthalpy (kcal/mol)
chloro: C#CCOC(=O)CCl, C#CC[O] + O=[C]CCl, 98.1
methylthio: C#CCOC(=O)CSC, C#CC[O] + CSC[C]=O, 99.3
ethynyl: C#CCOC(=O)CC#C, C#CC[O] + C#CC[C]=O, 99.7
cyclopropyl: C#CCOC(=O)CC1CC1, C#CC[O] + O=[C]CC1CC1, 99.9
cyclobutyl: C#CCOC(=O)CC1CCC1, C#CC[O] + O=[C]CC1CCC1, 100.0

substituent: molecule | product | bond dissociation enthalpy (kcal/mol)
methoxy: C=Cc1ccc(OC)s1 | C=Cc1[c]cc(OC)s1 + [H] | 115.1
phenyl: C=Cc1ccc(-c2ccccc2)s1 | C=Cc1[c]cc(-c2ccccc2)s1 + [H] | 115.6
H: 2-vinylthiophene, C=Cc1cccs1 | C=Cc1[c]ccs1 + [H] | 115.6
fluoro: C=Cc1ccc(F)s1 | C=Cc1[c]cc(F)s1 + [H] | 115.6
acetyl: C=Cc1ccc(C(C)=O)s1 | C=Cc1[c]cc(C(C)=O)s1 + [H] | 115.7

Proton affinity

substituent: molecule, product, proton affinity (kcal/mol)
bromo: N#CC(N)(Br)CC(F)(F)F, [NH+]#CC(N)(Br)CC(F)(F)F, 183.1
difluoromethyl: N#CC(N)(CC(F)(F)F)C(F)F, [NH+]#CC(N)(CC(F)(F)F)C(F)F, 185.0
hydroxy: N#CC(N)(O)CC(F)(F)F, [NH+]#CC(N)(O)CC(F)(F)F, 186.1
H: N#CC(N)CC(F)(F)F, [NH+]#CC(N)CC(F)(F)F, 186.1
dihydroxyboryl: N#CC(N)(CC(F)(F)F)B(O)O, [NH+]#CC(N)(CC(F)(F)F)B(O)O, 192.0